## Calculated geometry and vibrations (gas phase, Å, at the energy minimum)

### CC(=O)[C@@H]1[C@@H](/C=N/O)[C@H](OC(=O)c2cnc[nH]2)C[C@@H]1C(F)(F)F, C13H14F3N3O4

Vibrational wavenumbers, cm⁻¹: 22, 31, 44, 49, 64, 69, 80, 97, 105, 113, 127, 136, 157, 183, 189, 221, 234, 266, 285, 309, 326, 340, 393, 403, 436, 452, 472, 521, 534, 546, 563, 586, 608, 610, 637, 642, 682, 745, 781, 786, 808, 847, 849, 856, 892, 907, 933, 935, 966, 981, 994, 1006, 1018, 1028, 1050, 1059, 1087, 1106, 1115, 1146, 1153, 1177, 1183, 1202, 1211, 1217, 1243, 1265, 1269, 1274, 1284, 1308, 1326, 1333, 1349, 1354, 1384, 1393, 1412, 1424, 1433, 1439, 1465, 1472, 1485, 1487, 1489, 1598, 1699, 1756, 1782, 3043, 3056, 3069, 3073, 3093, 3097, 3117, 3135, 3154, 3166, 3267, 3271, 3656, 3845
Zero-point energy: 726 kJ/mol
Entropy at 298.15 K (vibrations below 60 cm^-1 counted as 60): 647.8 J/(mol K)
Rotational constants (GHz): 0.350, 0.187, 0.141

37
CC(=O)[C@@H]1[C@@H](/C=N/O)[C@H](OC(=O)c2cnc[nH]2)C[C@@H]1C(F)(F)F C13H14F3N3O4
C 1.165 -0.086 4.139
C 1.126 0.271 2.678
O 1.664 1.259 2.238
C 0.404 -0.713 1.766
C 0.787 -0.561 0.292
C 2.065 -1.252 -0.064
N 2.710 -1.886 0.831
O 3.874 -2.454 0.295
C -0.427 -1.074 -0.518
O -0.972 -0.059 -1.383
C -0.234 0.240 -2.456
O 0.821 -0.292 -2.731
C -0.842 1.282 -3.267
C -1.987 2.035 -3.169
N -2.080 2.898 -4.225
C -1.003 2.671 -4.951
N -0.225 1.706 -4.417
C -1.508 -1.413 0.507
C -1.138 -0.675 1.799
C -1.732 0.715 1.879
F -1.285 1.541 0.934
F -3.067 0.668 1.771
F -1.457 1.281 3.064
H 0.193 -0.435 4.484
H 1.485 0.771 4.722
H 1.877 -0.903 4.271
H 0.686 -1.714 2.101
H 0.910 0.503 0.077
H 2.424 -1.196 -1.087
H 4.274 -2.874 1.059
H -0.165 -1.929 -1.139
H -2.732 1.997 -2.394
H -0.750 3.179 -5.865
H 0.649 1.345 -4.760
H -1.474 -2.482 0.711
H -2.502 -1.174 0.134
H -1.531 -1.193 2.673

### CC(=O)[C@@H]1[C@@H](/C=N\O)[C@@H](OC(=O)c2cnc[nH]2)C[C@@H]1C(F)(F)F, C13H14F3N3O4

Vibrational wavenumbers, cm⁻¹: 19, 32, 37, 42, 54, 69, 80, 94, 108, 110, 131, 148, 158, 168, 174, 222, 248, 250, 259, 295, 332, 386, 414, 426, 455, 468, 510, 526, 536, 568, 588, 592, 616, 626, 639, 683, 703, 744, 762, 786, 800, 837, 856, 869, 877, 886, 922, 926, 935, 947, 969, 976, 1016, 1020, 1050, 1056, 1084, 1106, 1133, 1145, 1145, 1173, 1189, 1198, 1204, 1216, 1248, 1268, 1289, 1290, 1308, 1315, 1327, 1331, 1342, 1353, 1375, 1382, 1397, 1414, 1418, 1421, 1464, 1472, 1487, 1490, 1491, 1598, 1709, 1764, 1778, 3037, 3043, 3081, 3086, 3101, 3119, 3145, 3154, 3167, 3176, 3267, 3270, 3651, 3846
Zero-point energy: 727 kJ/mol
Entropy at 298.15 K (vibrations below 60 cm^-1 counted as 60): 647.3 J/(mol K)
Rotational constants (GHz): 0.391, 0.152, 0.140

37
CC(=O)[C@@H]1[C@@H](/C=N\O)[C@@H](OC(=O)c2cnc[nH]2)C[C@@H]1C(F)(F)F C13H14F3N3O4
C 1.407 1.909 -3.237
C 1.975 1.260 -2.004
O 3.121 1.425 -1.655
C 1.010 0.441 -1.157
C 1.464 0.258 0.289
C 1.459 1.516 1.096
N 1.984 1.661 2.249
O 2.576 0.464 2.680
C 0.515 -0.818 0.800
O -0.764 -0.166 0.986
C -1.666 -0.863 1.689
O -1.479 -1.970 2.141
C -2.917 -0.135 1.844
C -3.376 1.096 1.440
N -4.662 1.286 1.860
C -4.978 0.184 2.511
N -3.961 -0.704 2.530
C 0.433 -1.815 -0.348
C 0.696 -1.003 -1.642
C 1.804 -1.653 -2.437
F 2.042 -1.011 -3.589
F 1.477 -2.912 -2.754
F 2.959 -1.700 -1.765
H 2.212 2.222 -3.894
H 0.727 1.240 -3.762
H 0.836 2.787 -2.929
H 0.054 0.974 -1.157
H 2.474 -0.158 0.300
H 0.974 2.408 0.720
H 2.975 0.722 3.513
H 0.819 -1.261 1.742
H -2.842 1.843 0.879
H -5.925 -0.011 2.983
H -3.930 -1.613 2.956
H -0.525 -2.327 -0.364
H 1.204 -2.572 -0.211
H -0.170 -1.007 -2.301

### CC(=O)[C@@H]1[C@@H](/C=N\O)[C@H](OC(=O)c2cnc[nH]2)C[C@H]1C(F)(F)F, C13H14F3N3O4

Vibrational wavenumbers, cm⁻¹: 23, 31, 36, 47, 60, 64, 91, 101, 106, 123, 134, 155, 164, 183, 194, 225, 255, 273, 296, 316, 329, 356, 428, 434, 441, 473, 516, 533, 541, 574, 583, 613, 617, 637, 656, 696, 711, 715, 771, 791, 845, 848, 860, 870, 894, 899, 920, 923, 936, 944, 973, 974, 997, 1016, 1035, 1065, 1100, 1123, 1128, 1134, 1158, 1162, 1171, 1200, 1207, 1214, 1235, 1267, 1273, 1289, 1294, 1309, 1328, 1334, 1342, 1350, 1368, 1371, 1387, 1404, 1410, 1439, 1472, 1473, 1482, 1491, 1494, 1603, 1704, 1759, 1790, 3048, 3071, 3075, 3091, 3102, 3119, 3125, 3141, 3171, 3175, 3265, 3269, 3576, 3834
Zero-point energy: 727 kJ/mol
Entropy at 298.15 K (vibrations below 60 cm^-1 counted as 60): 639.3 J/(mol K)
Rotational constants (GHz): 0.398, 0.174, 0.158

37
CC(=O)[C@@H]1[C@@H](/C=N\O)[C@H](OC(=O)c2cnc[nH]2)C[C@H]1C(F)(F)F C13H14F3N3O4
C -1.134 0.934 -2.422
C -1.233 0.650 -0.952
O -2.042 -0.140 -0.510
C -0.272 1.419 -0.050
C 1.166 0.808 -0.124
C 2.229 1.863 -0.046
N 2.538 2.688 -0.968
O 1.728 2.497 -2.099
C 1.221 -0.096 1.106
O 0.402 -1.243 0.852
C 1.012 -2.298 0.251
O 2.203 -2.382 0.089
C 0.022 -3.278 -0.167
C 0.159 -4.573 -0.608
N -1.062 -5.105 -0.904
C -1.927 -4.139 -0.653
N -1.330 -3.021 -0.194
C 0.515 0.707 2.180
C -0.671 1.339 1.436
C -1.046 2.685 1.989
F -1.388 2.609 3.279
F -2.085 3.215 1.329
F -0.038 3.568 1.900
H -1.693 0.190 -2.981
H -0.097 0.975 -2.746
H -1.560 1.923 -2.606
H -0.239 2.445 -0.417
H 1.318 0.237 -1.042
H 2.829 1.971 0.850
H 2.076 3.151 -2.710
H 2.229 -0.416 1.362
H 1.071 -5.133 -0.710
H -2.992 -4.206 -0.792
H -1.756 -2.122 -0.016
H 0.210 0.089 3.019
H 1.189 1.480 2.550
H -1.553 0.706 1.525

### CC(=O)[C@@H]1[C@H](/C=N/O)[C@@H](OC(=O)c2cnc[nH]2)C[C@@H]1C(F)(F)F, C13H14F3N3O4

Vibrational wavenumbers, cm⁻¹: 18, 28, 40, 48, 58, 69, 87, 96, 112, 118, 145, 158, 164, 178, 181, 217, 236, 259, 279, 292, 309, 330, 404, 412, 429, 455, 470, 490, 525, 549, 558, 579, 589, 638, 672, 683, 685, 708, 732, 783, 808, 841, 856, 857, 888, 912, 933, 945, 955, 968, 989, 1004, 1012, 1029, 1060, 1081, 1097, 1107, 1129, 1145, 1158, 1176, 1195, 1198, 1206, 1213, 1248, 1268, 1268, 1289, 1295, 1307, 1311, 1328, 1338, 1357, 1387, 1391, 1411, 1415, 1433, 1453, 1464, 1472, 1484, 1490, 1494, 1598, 1699, 1763, 1769, 3043, 3060, 3066, 3091, 3094, 3117, 3135, 3149, 3152, 3169, 3267, 3271, 3653, 3843
Zero-point energy: 726 kJ/mol
Entropy at 298.15 K (vibrations below 60 cm^-1 counted as 60): 647.5 J/(mol K)
Rotational constants (GHz): 0.397, 0.148, 0.118

37
CC(=O)[C@@H]1[C@H](/C=N/O)[C@@H](OC(=O)c2cnc[nH]2)C[C@@H]1C(F)(F)F C13H14F3N3O4
C 4.058 -0.565 -1.422
C 2.588 -0.273 -1.366
O 1.876 -0.312 -2.347
C 1.994 0.042 0.004
C 0.583 -0.563 0.162
C 0.462 -1.985 -0.278
N 0.494 -2.890 0.617
O 0.406 -4.162 0.037
C -0.353 0.428 -0.557
O -1.543 0.657 0.225
C -2.508 -0.265 0.087
O -2.429 -1.240 -0.627
C -3.676 0.040 0.898
C -4.022 1.055 1.758
N -5.275 0.845 2.262
C -5.682 -0.283 1.714
N -4.755 -0.807 0.884
C 0.409 1.754 -0.654
C 1.671 1.539 0.185
C 2.785 2.500 -0.128
F 3.162 2.459 -1.413
F 3.877 2.238 0.607
F 2.423 3.760 0.135
H 4.624 0.212 -0.910
H 4.382 -0.656 -2.453
H 4.245 -1.502 -0.892
H 2.665 -0.316 0.783
H 0.342 -0.523 1.227
H 0.368 -2.231 -1.331
H 0.421 -4.740 0.803
H -0.648 0.058 -1.534
H -3.433 1.912 2.031
H -6.633 -0.753 1.891
H -4.804 -1.653 0.342
H 0.678 1.944 -1.690
H -0.195 2.581 -0.292
H 1.444 1.696 1.242